Vibrations, calculated (isolated molecules, harmonic)

CC(C)[C@H](O)C(=O)CCC(=O)O, C8H14O4

Harmonic vibrations (cm^-1): 23, 49, 57, 87, 97, 139, 205, 220, 241, 270, 282, 291, 357, 381, 402, 454, 497, 508, 546, 606, 634, 650, 730, 780, 842, 874, 932, 948, 977, 982, 1007, 1038, 1060, 1124, 1132, 1169, 1195, 1213, 1235, 1250, 1279, 1324, 1338, 1354, 1376, 1397, 1408, 1424, 1433, 1448, 1458, 1464, 1492, 1503, 1510, 1521, 1763, 1813, 2988, 3029, 3035, 3039, 3051, 3076, 3105, 3109, 3113, 3125, 3126, 3129, 3714, 3772
Zero-point energy: 575.4 kJ/mol
Entropy at 298.15 K (vibrations below 60 cm^-1 counted as 60): 482.9 J/(mol K)
Rotational constants (GHz): 1.999, 0.448, 0.438

C[C@H]1CC[C@@H]1c1ccc([N+](=O)[O-])cc1, C11H13NO2

Harmonic vibrations (cm^-1): 29, 52, 63, 96, 144, 183, 227, 248, 260, 316, 370, 390, 418, 475, 520, 529, 575, 641, 680, 705, 757, 772, 802, 850, 865, 869, 904, 922, 931, 952, 979, 986, 996, 1034, 1054, 1112, 1134, 1137, 1154, 1165, 1199, 1225, 1237, 1253, 1261, 1271, 1279, 1319, 1344, 1369, 1386, 1395, 1417, 1452, 1489, 1501, 1502, 1510, 1536, 1582, 1648, 1653, 3028, 3038, 3050, 3059, 3068, 3103, 3107, 3119, 3133, 3185, 3187, 3233, 3234
Zero-point energy: 584.2 kJ/mol
Entropy at 298.15 K (vibrations below 60 cm^-1 counted as 60): 465.7 J/(mol K)
Rotational constants (GHz): 1.965, 0.306, 0.294

CC(=O)N[C@H]1CC[C@@H]1[N+](=O)[O-], C6H10N2O3

Harmonic vibrations (cm^-1): 26, 48, 67, 88, 117, 185, 198, 288, 331, 360, 438, 459, 511, 556, 629, 648, 725, 760, 812, 846, 918, 936, 958, 1009, 1038, 1049, 1061, 1123, 1140, 1179, 1213, 1246, 1253, 1269, 1277, 1298, 1342, 1406, 1416, 1430, 1478, 1487, 1496, 1511, 1557, 1596, 1743, 3057, 3092, 3100, 3103, 3135, 3142, 3163, 3163, 3176, 3659
Zero-point energy: 444.5 kJ/mol
Entropy at 298.15 K (vibrations below 60 cm^-1 counted as 60): 440.6 J/(mol K)
Rotational constants (GHz): 1.869, 0.744, 0.629

O=C(Nc1n[nH]nc1CCO)N[C@H]1C[C@@H]2O[C@@H]2O1, C9H13N5O4

Harmonic vibrations (cm^-1): 19, 29, 41, 54, 71, 96, 116, 134, 161, 187, 251, 264, 294, 339, 361, 366, 397, 405, 446, 465, 501, 554, 583, 627, 650, 673, 695, 697, 756, 761, 774, 825, 861, 867, 883, 889, 951, 969, 992, 996, 1030, 1053, 1068, 1088, 1106, 1122, 1147, 1157, 1189, 1198, 1206, 1237, 1258, 1261, 1268, 1304, 1308, 1324, 1327, 1377, 1383, 1390, 1414, 1448, 1453, 1470, 1473, 1482, 1485, 1530, 1589, 1601, 1611, 1775, 3025, 3047, 3056, 3074, 3114, 3125, 3153, 3190, 3224, 3561, 3565, 3700, 3861
Zero-point energy: 645.0 kJ/mol
Entropy at 298.15 K (vibrations below 60 cm^-1 counted as 60): 546.3 J/(mol K)
Rotational constants (GHz): 0.966, 0.194, 0.171

CC(=O)N[C@H]1C[C@]1(C)C(N)=O, C7H12N2O2

Harmonic vibrations (cm^-1): 44, 55, 89, 94, 108, 176, 209, 240, 270, 309, 352, 384, 429, 453, 491, 505, 587, 634, 655, 666, 722, 779, 843, 884, 944, 952, 998, 1010, 1062, 1063, 1086, 1115, 1120, 1143, 1224, 1244, 1281, 1343, 1382, 1406, 1420, 1435, 1480, 1491, 1493, 1500, 1515, 1536, 1638, 1730, 1764, 3046, 3059, 3121, 3132, 3142, 3144, 3144, 3152, 3242, 3528, 3650, 3699
Zero-point energy: 504.9 kJ/mol
Entropy at 298.15 K (vibrations below 60 cm^-1 counted as 60): 454.0 J/(mol K)
Rotational constants (GHz): 2.097, 0.747, 0.654

CC(=N)OCOC(F)(F)F, C4H6F3NO2

Harmonic vibrations (cm^-1): 31, 46, 68, 126, 162, 208, 275, 306, 421, 463, 516, 567, 587, 626, 651, 683, 863, 869, 955, 1000, 1074, 1094, 1119, 1146, 1154, 1209, 1258, 1316, 1319, 1386, 1426, 1463, 1482, 1494, 1533, 1716, 3060, 3097, 3136, 3161, 3171, 3536
Zero-point energy: 297.7 kJ/mol
Entropy at 298.15 K (vibrations below 60 cm^-1 counted as 60): 418.6 J/(mol K)
Rotational constants (GHz): 3.168, 0.657, 0.617